# Calculated conformers (isolated molecules, atoms numbered as in the SMILES, hydrogens last, ±0.1 kcal/mol)

## CC(C)n1nnc(C(=O)OC(F)F)c1C(=O)O

| conformer | shape | relative energy (kcal/mol) |
| --- | --- | --- |
| 1 | C1-C2-N4-N5 -32°; N6-C7-C8-O9 178°; C7-C8-O10-C11 179°; C8-O10-C11-F12 -82°; C7-C14-C15-O16 -175°; hydrogen bond O17-H···O9 1.65 Å | 0.00 |
| 2 | C1-C2-N4-N5 116°; N6-C7-C8-O9 -178°; C7-C8-O10-C11 180°; C8-O10-C11-F12 -60°; C7-C14-C15-O16 179°; hydrogen bond O17-H···O9 1.63 Å | 3.96 |
| 3 | C1-C2-N4-N5 37°; N6-C7-C8-O9 -161°; C7-C8-O10-C11 22°; C8-O10-C11-F12 54°; C7-C14-C15-O16 163°; hydrogen bond O17-H···O9 1.65 Å | 3.98 |
| 4 | C1-C2-N4-N5 42°; N6-C7-C8-O9 150°; C7-C8-O10-C11 177°; C8-O10-C11-F12 85°; C7-C14-C15-O16 148° | 4.39 |
| 5 | C1-C2-N4-N5 81°; N6-C7-C8-O9 157°; C7-C8-O10-C11 178°; C8-O10-C11-F12 159°; C7-C14-C15-O16 143° | 4.91 |

## CC(C)n1nnc(CSc2ccncn2)n1

| conformer | shape | relative energy (kcal/mol) |
| --- | --- | --- |
| 1 | C1-C2-N4-N5 -121°; N6-C7-C8-S9 -171°; C7-C8-S9-C10 68°; C8-S9-C10-C11 -174° | 0.00 |
| 2 | C1-C2-N4-N5 118°; N6-C7-C8-S9 92°; C7-C8-S9-C10 -179°; C8-S9-C10-C11 180° | 0.21 |
| 3 | C1-C2-N4-N5 119°; N6-C7-C8-S9 96°; C7-C8-S9-C10 -90°; C8-S9-C10-C11 169° | 0.62 |
| 4 | C1-C2-N4-N5 -115°; N6-C7-C8-S9 -38°; C7-C8-S9-C10 83°; C8-S9-C10-C11 -170° | 0.67 |
| 5 | C1-C2-N4-N5 -62°; N6-C7-C8-S9 90°; C7-C8-S9-C10 -180°; C8-S9-C10-C11 180° | 0.90 |

## CC(C)n1nnc(Cl)c1Br

| conformer | shape | relative energy (kcal/mol) |
| --- | --- | --- |
| 1 | C1-C2-N4-N5 -62° | 0.00 |
| 2 | C1-C2-N4-N5 116° | 0.82 |

## CC(C)n1nnc(Cl)n1

| conformer | shape | relative energy (kcal/mol) |
| --- | --- | --- |
| 1 | C1-C2-N4-N5 118° | 0.00 |
| 2 | C1-C2-N4-N5 62° | 0.76 |

## CC(C)n1nnc(/N=N/c2ccccn2)n1

| conformer | shape | relative energy (kcal/mol) |
| --- | --- | --- |
| 1 | C1-C2-N4-N5 59°; N6-C7-N8-N9 178°; N8-N9-C10-C11 -9° | 0.00 |
| 2 | C1-C2-N4-N5 -119°; N6-C7-N8-N9 7°; N8-N9-C10-C11 -156° | 0.33 |
| 3 | C1-C2-N4-N5 -115°; N6-C7-N8-N9 177°; N8-N9-C10-C11 159° | 0.67 |
| 4 | C1-C2-N4-N5 -121°; N6-C7-N8-N9 163°; N8-N9-C10-C11 151° | 0.69 |
| 5 | C1-C2-N4-N5 63°; N6-C7-N8-N9 9°; N8-N9-C10-C11 -156° | 1.07 |

## CC(C)n1nnc(S(=O)(=O)c2ncc(S(N)(=O)=O)o2)n1

| conformer | shape | relative energy (kcal/mol) |
| --- | --- | --- |
| 1 | C1-C2-N4-N5 116°; N6-C7-S8-O9 157°; C7-S8-C11-N12 -5°; C13-C14-S15-N16 119°; C14-S15-N16-H29 118° | 0.00 |
| 2 | C1-C2-N4-N5 -124°; N6-C7-S8-O9 -52°; C7-S8-C11-N12 49°; C13-C14-S15-N16 -119°; C14-S15-N16-H29 -117° | 0.13 |
| 3 | C1-C2-N4-N5 -122°; N6-C7-S8-O9 78°; C7-S8-C11-N12 110°; C13-C14-S15-N16 114°; C14-S15-N16-H29 118° | 0.33 |
| 4 | C1-C2-N4-N5 -72°; N6-C7-S8-O9 161°; C7-S8-C11-N12 -8°; C13-C14-S15-N16 118°; C14-S15-N16-H29 118° | 0.65 |
| 5 | C1-C2-N4-N5 -68°; N6-C7-S8-O9 175°; C7-S8-C11-N12 114°; C13-C14-S15-N16 117°; C14-S15-N16-H29 118° | 0.88 |